Calculated reaction enthalpies from bond strengths (gas phase, 298.15 K, bond dissociation enthalpies in kJ/mol, ±2 kJ/mol)

CC1CC(=O)N(C#N)C1 + Cl → CC1CC(=O)N(Cl)C1 + C#N: ΔH 123.7 kJ/mol
  broken: N-C in CC1CC(=O)N(C#N)C1 488.7, Cl-H in Cl 431.1
  formed: N-Cl in CC1CC(=O)N(Cl)C1 267.8, C-H in C#N 528.3

CC1CC(=O)N(CN)C1 + OO → NO + CC1CC(=O)N(CO)C1: ΔH -98.2 kJ/mol
  broken: N-C in CC1CC(=O)N(CN)C1 339.8, O-O in OO 209.5
  formed: N-O in NO 265.9, C-O in CC1CC(=O)N(CO)C1 381.6

CCC1CC(=O)N(C)C1 + OO → CN1CC(CCO)CC1=O + O: ΔH -256.7 kJ/mol
  broken: C-H in CCC1CC(=O)N(C)C1 424.1, O-O in OO 209.5
  formed: C-O in CN1CC(CCO)CC1=O 393.9, H-O in O 496.4

CCC1CC(=O)N(F)C1 + Cl → O=C1CC(Cl)CN1F + CC: ΔH 36.6 kJ/mol
  broken: C-C in CCC1CC(=O)N(F)C1 370.9, Cl-H in Cl 431.1
  formed: C-Cl in O=C1CC(Cl)CN1F 342.6, C-H in CC 422.8

CCN1CC(C)CC1=O + CCl → CC1CC(=O)N(C)C1 + CCCl: ΔH -2.0 kJ/mol
  broken: N-C in CCN1CC(C)CC1=O 395.3, C-Cl in CCl 349.7
  formed: N-C in CC1CC(=O)N(C)C1 392.8, C-Cl in CCCl 354.2